**Electron affinities of radicals (computed, gas phase, 298.15 K, machine-learned potential, ±1.6 kJ/mol)**

radical: anion; electron affinity (kJ/mol)
- [O]C1CC1: [O-]C1CC1; 138.4